Calculated positions (bohr), relaxed molecules. Atoms in the order of the SMILES, hydrogens last

**CO[C@@](O)(Cc1ccc([N+](=O)[O-])cc1)C(F)(F)F**

atom,x (bohr),y (bohr),z (bohr)
C1,-2.607,-5.119,2.128
O2,-2.055,-2.479,2.238
C3,0.369,-1.774,2.988
O4,2.269,-2.989,1.631
C5,0.465,1.111,2.725
C6,0.342,1.894,-0.001
C7,2.562,2.388,-1.338
C8,2.491,3.047,-3.882
C9,0.161,3.203,-5.055
N10,0.060,3.899,-7.742
O11,2.061,4.328,-8.811
O12,-2.020,4.005,-8.739
C13,-2.085,2.733,-3.785
C14,-1.976,2.073,-1.253
C15,0.873,-2.507,5.764
F16,-0.977,-1.638,7.241
F17,1.001,-5.000,6.077
F18,3.040,-1.526,6.595
H19,-3.132,-5.837,3.985
H20,-4.197,-5.303,0.849
H21,-1.003,-6.177,1.403
H22,2.278,-2.288,-0.050
H23,2.211,1.781,3.575
H24,-1.122,1.889,3.777
H25,4.363,2.278,-0.377
H26,4.188,3.442,-4.939
H27,-3.856,2.884,-4.780
H28,-3.698,1.679,-0.230

**Cc1ccc(C/C(=N/O)C2CCC2)cc1**

atom,x (bohr),y (bohr),z (bohr)
C1,7.537,3.824,0.577
C2,4.916,2.877,1.126
C3,2.839,4.489,1.017
C4,0.421,3.619,1.569
C5,0.010,1.111,2.244
C6,-2.611,0.157,2.878
C7,-3.262,-2.242,1.507
N8,-3.265,-4.239,2.876
O9,-3.824,-6.401,1.417
C10,-3.796,-2.265,-1.265
C11,-3.988,0.218,-2.790
C12,-2.732,-1.176,-5.027
C13,-1.688,-3.121,-3.118
C14,2.085,-0.511,2.355
C15,4.499,0.363,1.804
H16,8.461,4.472,2.302
H17,7.494,5.403,-0.740
H18,8.707,2.339,-0.234
H19,3.111,6.446,0.484
H20,-1.167,4.906,1.460
H21,-3.994,1.612,2.411
H22,-2.745,-0.219,4.900
H23,-3.827,-7.705,2.677
H24,-5.466,-3.428,-1.597
H25,-5.860,1.022,-3.067
H26,-2.725,1.660,-2.043
H27,-1.378,-0.126,-6.161
H28,-4.137,-2.028,-6.264
H29,0.165,-2.559,-2.420
H30,-1.660,-5.105,-3.641
H31,1.799,-2.470,2.866
H32,6.082,-0.928,1.891